Reaction thermochemistry (computed, gas phase, 298.15 K, ±0.6 kcal/mol)

reaction: type; reaction enthalpy (kcal/mol); ΔG (kcal/mol)
CSSCC(C)(C)C + ClCl (chlorine) -> CC(C)(C)CSSCCl + Cl (hydrogen chloride): chlorination of a saturated carbon; -27.5; -26.6
CSSCC(C)(C)C + C (methane) -> CC(C)C (isobutane) + CCSSC: exchange of groups with methane; 4.7; 2.5
CSSCC(C)(C)C + ClCl (chlorine) -> CSSCC(C)(C)CCl + Cl (hydrogen chloride): chlorination of a saturated carbon; -29.2; -28.4
CSSCC(C)(C)C + [H][H] (hydrogen) -> CC(C)(C)CS + CS (methanethiol): cleavage of the disulfide with hydrogen; -4.9; -8.5